**Geometry (calculated, gas phase, Å, at the energy minimum)**

**C=C(C)C(O)(O)CCC#N, C7H11NO2**

21
C=C(C)C(O)(O)CCC#N C7H11NO2
H 1.7424 0.8412 -2.0597
C 1.4502 -0.2565 -0.2816
C 2.0445 -0.9451 0.9099
H 3.2702 0.3330 -1.1471
C -2.1019 1.1741 0.3569
O -0.5359 0.1285 -1.6397
C -0.0669 -0.2344 -0.3645
H -2.2253 1.5991 -0.6366
N -3.6471 -0.9325 0.5343
H 1.7779 -1.9999 0.9138
H 3.1276 -0.8473 0.9043
H -0.4856 0.4684 1.6146
C -2.9899 0.0168 0.4623
H -0.1879 -0.5202 -2.2588
H -0.0529 1.7364 0.4680
O -0.4797 -1.5398 -0.0396
H -1.4424 -1.5763 -0.0421
H -2.4245 1.9149 1.0873
C -0.6309 0.8220 0.5955
H 1.6666 -0.5188 1.8402
C 2.1918 0.3365 -1.2175

Rotational constants (GHz): 2.567, 0.846, 0.796

**C=C(C)C(O)(O)CCC(=O)O, C7H12O4**

23
C=C(C)C(O)(O)CCC(=O)O C7H12O4
C -0.9219 -1.5336 -0.5640
H -1.4748 -0.9348 -2.5095
C -0.5591 -0.1381 -0.0823
H 0.2992 -2.6651 0.7926
H -1.3709 -2.4950 1.2914
H -1.6007 -2.7444 -2.1396
H -0.9505 -3.6052 -0.0292
H -0.7812 0.7833 1.5916
H 1.4176 4.1408 1.5083
H 1.4130 -0.5762 -0.8021
C -1.3595 -1.7451 -1.8054
H 1.3002 -0.4199 0.9437
C 0.9725 0.0153 0.0003
O 0.3927 2.1700 1.8780
H 2.5916 1.4234 -0.1975
C 1.5016 1.4349 -0.1504
C -0.7285 -2.6425 0.4259
H 1.1569 1.8746 -1.0853
H -1.9612 0.8108 -0.9781
O -1.1808 0.0114 1.1640
O 1.7189 3.5830 0.7800
O -1.0010 0.8627 -0.9745
C 1.1261 2.3898 0.9418

Rotational constants (GHz): 2.428, 0.617, 0.586

**C=C(C)C(O)(O)CCl, C5H9ClO2**

17
C=C(C)C(O)(O)CCl C5H9ClO2
C 1.6742 -0.2179 -0.3428
H 1.9270 -1.1317 0.1834
H -2.0532 -1.8353 0.7983
H 0.1295 0.9782 2.1606
C -0.7592 -0.3390 0.0914
H 1.4307 -0.4263 -1.3790
O 0.8454 0.5207 1.7104
C -1.4676 -0.0942 -1.2069
H 1.1200 2.2157 -0.1270
H -0.7998 -0.2317 -2.0581
O 0.2742 1.7536 -0.1565
H -0.6376 -1.3964 1.9104
H -1.8308 0.9301 -1.2560
H -2.3062 -0.7784 -1.3144
C -1.1706 -1.2399 0.9845
C 0.5011 0.4691 0.3522
Cl 3.1226 0.8233 -0.3504

Rotational constants (GHz): 2.973, 1.074, 1.000

**C=C(C)C(O)(O)Cc1ccc(Cl)cc1, C11H13ClO2**

27
C=C(C)C(O)(O)Cc1ccc(Cl)cc1 C11H13ClO2
H -2.0575 0.6772 -1.3201
C -1.8505 3.3906 0.6714
C 0.8490 -2.7314 -1.7753
H -0.2307 -2.6095 -1.8693
C -1.7676 1.2940 -0.4792
H -0.4070 -1.1276 1.3905
H -0.7686 3.5083 2.5162
Cl -2.4071 5.0272 0.7716
H 1.2983 -2.2152 -2.6213
O 1.0617 -0.0232 -1.3981
C 2.0702 -2.8673 0.3881
H 1.0828 -3.7919 -1.8375
C -0.5992 1.5690 1.5971
C -1.0429 2.8812 1.6810
H 0.7273 0.8659 -1.2379
C -0.9557 0.7559 0.5191
O 1.8136 -0.1337 0.7820
C -0.4435 -0.6523 0.4113
C -2.2191 2.6085 -0.4124
H -1.1050 -1.2383 -0.2255
H 2.4152 -2.4340 1.3150
H -2.8507 3.0199 -1.1855
C 0.9734 -0.7225 -0.1801
C 1.3519 -2.1593 -0.4845
H 2.7058 -0.1607 0.4236
H 2.3155 -3.9010 0.1882
H 0.0404 1.1701 2.3714

Rotational constants (GHz): 1.888, 0.258, 0.244